Bond dissociation enthalpy by substituent, computed (gas phase, 298.15 K, from a machine-learned potential, ±0.02 eV)

substituent: molecule, product, bond dissociation enthalpy (eV)
- hydroxymethyl: CC(=O)NC(CO)NC(=O)c1ccccc1, CC(=O)N[C](CO)NC(=O)c1ccccc1 + [H], 3.980
- trifluoromethyl: CC(=O)NC(NC(=O)c1ccccc1)C(F)(F)F, CC(=O)N[C](NC(=O)c1ccccc1)C(F)(F)F + [H], 4.134
- nitro: CC(=O)NC(NC(=O)c1ccccc1)[N+](=O)[O-], CC(=O)N[C](NC(=O)c1ccccc1)[N+](=O)[O-] + [H], 3.865
- dimethylamino: CC(=O)NC(NC(=O)c1ccccc1)N(C)C, CC(=O)N[C](NC(=O)c1ccccc1)N(C)C + [H], 4.109
- isopropyl: CC(=O)NC(NC(=O)c1ccccc1)C(C)C, CC(=O)N[C](NC(=O)c1ccccc1)C(C)C + [H], 3.962

- hydroxymethyl: CS(=O)(=O)CC(O)CCO, CS(=O)(=O)C[C](O)CCO + [H], 3.931
- vinyl: C=CCC(O)CS(C)(=O)=O, C=CC[C](O)CS(C)(=O)=O + [H], 3.977
- phenyl: CS(=O)(=O)CC(O)Cc1ccccc1, CS(=O)(=O)C[C](O)Cc1ccccc1 + [H], 3.971
- methyl: CCC(O)CS(C)(=O)=O, CC[C](O)CS(C)(=O)=O + [H], 3.986
- trifluoromethyl: CS(=O)(=O)CC(O)CC(F)(F)F, CS(=O)(=O)C[C](O)CC(F)(F)F + [H], 3.940

- chloro: O=S(=O)(CC1CC1)NCCl, O=S(=O)(CC1CC1)N[CH]Cl + [H], 4.203
- isopropyl: CC(C)CNS(=O)(=O)CC1CC1, CC(C)[CH]NS(=O)(=O)CC1CC1 + [H], 4.146
- methoxycarbonyl: COC(=O)CNS(=O)(=O)CC1CC1, COC(=O)[CH]NS(=O)(=O)CC1CC1 + [H], 3.699
- formyl: O=CCNS(=O)(=O)CC1CC1, O=C[CH]NS(=O)(=O)CC1CC1 + [H], 3.484
- mercapto: O=S(=O)(CC1CC1)NCS, O=S(=O)(CC1CC1)N[CH]S + [H], 4.024